**Computed bond lengths and angles (isolated molecules, atoms numbered as in the SMILES, hydrogens last)**

C[C@H](CS)c1ncccc1Cl

bond	length (Å)
C1-C2	1.531
C2-C3	1.523
C3-S4	1.812
C2-C5	1.507
C5:N6	1.337
N6:C7	1.334
C7:C8	1.387
C8:C9	1.387
C9:C10	1.385
C10-Cl11	1.731
C10:C5	1.399

angle	value (degrees)
C1-C2-C3	110.0
C1-C2-C5	109.2
C3-C2-C5	112.2
C2-C3-S4	114.5
C2-C5-N6	117.3
C2-C5-C10	122.3
N6-C5-C10	120.4
C5-N6-C7	119.3
N6-C7-C8	123.4
C7-C8-C9	118.2
C8-C9-C10	118.3
C9-C10-Cl11	118.7
C9-C10-C5	120.4
Cl11-C10-C5	120.8

C[C@H](CS[C@@]12CCCN[C@H]1CSCC2)Oc1cccnc1

bond	length (Å)
C1-C2	1.511
C2-C3	1.524
C3-S4	1.813
S4-C5	1.846
C5-C6	1.549
C6-C7	1.532
C7-C8	1.520
C8-N9	1.469
N9-C10	1.461
C10-C11	1.525
C11-S12	1.803
S12-C13	1.806
C13-C14	1.518
C2-O15	1.432
O15-C16	1.359
C16:C17	1.393
C17:C18	1.382
C18:C19	1.393
C19:N20	1.330
N20:C21	1.338
C10-C5	1.538
C21:C16	1.396
C14-C5	1.535

angle	value (degrees)
C1-C2-C3	112.3
C1-C2-O15	106.2
C3-C2-O15	109.4
C2-C3-S4	110.0
C3-S4-C5	101.9
S4-C5-C6	110.9
S4-C5-C10	105.8
S4-C5-C14	112.0
C6-C5-C10	108.8
C6-C5-C14	109.1
C10-C5-C14	110.1
C5-C6-C7	113.1
C6-C7-C8	110.5
C7-C8-N9	111.8